**Geometry, computed (gas phase, Å, at the energy minimum)**

**C/C(=C/S)CN, C4H9NS**

Rotational constants (GHz): 4.183, 1.800, 1.355

15
C4H9NS
C 0.2065 -1.0344 1.0863
H -0.8817 1.9236 1.1806
H 0.6090 -0.9743 2.0881
C 0.0812 1.4330 1.0257
H 0.5913 1.3700 1.9848
C -0.1147 0.0773 0.4164
H -1.5739 0.6601 -1.0126
S -0.0431 -2.6684 0.4666
H -0.0903 0.6745 -2.8383
H 0.6614 2.0638 0.3537
C -0.6714 0.0462 -0.9779
N 0.2994 0.6335 -1.9061
H 1.1164 0.0383 -1.9561
H -0.9651 -0.9736 -1.2447
H 0.7750 -3.2697 1.3335

**CO[C@@H]1C[C@H](N)OC1=O, C5H9NO3**

Rotational constants (GHz): 2.315, 1.576, 1.210

18
C5H9NO3
H 0.2109 -1.0731 1.6647
H 1.8087 -0.4549 -1.5513
H 0.9207 -1.7687 -0.7482
H -3.1584 -0.4788 0.2190
H 1.5179 -0.6168 2.5631
N 1.2204 -1.0024 1.6790
C 0.2396 1.4212 -0.1703
C 1.1187 -0.7014 -0.7466
O -0.2961 2.4891 -0.2669
O -1.1786 -0.5177 -0.1686
O 1.2754 1.1830 0.6580
H -2.4116 1.1366 0.1321
H -0.4480 0.3226 -1.9151
C -2.4330 0.1375 -0.3024
H -2.7099 0.2152 -1.3563
H 2.7738 -0.1879 0.6092
C 1.6894 -0.2257 0.5883
C -0.1399 0.1222 -0.8875

**C=CC=C=CCOC, C7H10O**

Rotational constants (GHz): 4.568, 0.847, 0.745

18
C7H10O
H -0.8653 0.8346 -3.5386
H 2.4459 0.5325 3.4257
C -0.5936 0.3612 -2.6000
O -1.4968 -0.7049 -2.4009
H -2.4807 -0.3337 0.1781
C 0.4128 -0.1981 1.7869
H -1.8375 -2.3336 -1.2896
H -0.6532 1.0959 -1.7938
H 1.0615 1.6955 0.9448
C -0.5449 -0.4376 0.9175
H 0.5895 -0.9115 2.5846
C 2.2367 1.2261 2.6224
C -1.1956 -1.4553 -1.2431
H -0.1506 -1.7815 -1.2564
H 2.8451 2.1151 2.5577
C -1.4670 -0.6886 0.0261
H 0.4355 -0.0057 -2.6634
C 1.2582 0.9896 1.7422

**F/C=C/C=C\CF, C5H6F2**

Rotational constants (GHz): 8.405, 0.912, 0.847

13
C5H6F2
C -0.2748 -0.3643 1.2687
H 1.2830 -1.7887 1.6068
H -0.4822 2.6469 -1.4595
H -0.6665 -0.2224 2.2675
C 0.3677 -1.6839 1.0234
F -0.4903 -2.6993 1.4355
C -0.3835 0.6366 0.3835
H -0.8562 1.5536 0.7156
F 0.3548 1.7053 -3.0378
C -0.0543 1.7028 -1.7640
H 0.5296 -0.2580 -1.4204
C 0.0772 0.6255 -0.9932
H 0.5954 -1.8542 -0.0262

**F/C=C\C=C\CF, C5H6F2**

Rotational constants (GHz): 9.279, 0.897, 0.852

13
C5H6F2
H -0.7747 -0.5713 1.5805
H 0.7994 -0.0581 -0.9970
F 1.4915 -1.9663 2.0900
C -0.0509 -0.7433 0.7921
C 0.0650 0.1233 -0.2217
H 0.1555 -2.8728 0.9101
C 0.7737 -1.9751 0.8964
F 0.2112 2.0044 -2.3590
C -0.7526 1.3141 -0.3497
H -1.2564 3.0730 -1.4750
H -1.4854 1.5324 0.4144
C -0.6641 2.1796 -1.3576
H 1.4877 -2.0400 0.0766

**C=Cc1cc(NCc2cccc(O)c2)c2c(c1)[C@@H]([C@@H](C)CN)CC2, C21H26N2O**

Rotational constants (GHz): 0.464, 0.117, 0.109

50
C21H26N2O
N 1.2018 6.0277 -1.9053
C 1.9304 1.0909 0.7875
H 1.0269 -2.6780 0.5136
H 3.1532 1.2525 -0.9853
H 2.6246 0.2997 1.0837
C -3.0538 -0.4608 -1.6011
C 0.7009 3.6461 -1.1684
H -0.1145 -2.2062 3.6985
C 1.2447 2.2132 -1.3155
C 1.6717 4.6514 -1.7940
H 1.0210 6.4187 -0.9911
C 0.2308 1.1804 -0.8879
N 0.1573 -0.9246 2.1255
H 0.3260 6.0583 -2.4117
C -0.2199 -0.3807 0.9073
H 1.5033 2.0767 -2.3691
H 1.2745 4.0427 0.8853
C 0.4280 -3.5159 0.8503
H 1.7851 1.7296 1.6634
H -1.5758 -1.8048 2.8349
C -0.5223 -2.0582 2.6982
H 3.0195 2.7718 -0.1215
C -1.8039 -0.0958 -0.9201
H -1.2774 1.3490 -2.4241
C -0.9790 0.8696 -1.4998
C -1.2177 -4.4430 2.3354
C 0.4989 -4.7318 0.1766
H -4.7004 -1.7261 -1.9286
C 2.4661 1.8838 -0.4225
H -1.8946 -4.3323 3.1729
H -0.3054 3.2683 0.7164
C -0.2755 -5.8113 0.5820
H 1.7418 -4.0798 -1.1105
H -3.5169 -2.2897 -0.6307
C -0.4315 -3.3656 1.9320
H 1.9336 4.3098 -2.7978
H -0.2060 -6.7441 0.0423
H -0.1174 4.9745 0.3376
H -0.2274 3.6876 -1.7513
C -3.7952 -1.5481 -1.3672
C -1.4212 -0.7092 0.2800
H -2.0732 -1.4480 0.7225
C 0.3695 4.0017 0.2757
C 0.6130 0.5644 0.2920
O 1.3175 -4.9142 -0.8991
H -3.3727 0.2256 -2.3779
C -1.1321 -5.6572 1.6643
H -1.7419 -6.4914 1.9820
H 2.6005 4.6679 -1.2195
H 1.1352 -0.8451 2.3400